Isomers of C6H12NO2P, computed (gas phase, 298.15 K, ±0.2 kcal/mol)

isomer	relative enthalpy (kcal/mol)
CP(C)/C=N\C(=O)CCO	1.1
CP(C)/C=N/C(=O)CCO	0.0